## Dissociation curves of CB(C)CCCl and chloromethane, CCl, H···Cl, computed (isolated molecules, molecules kept rigid in the shapes that they have in contact, zero with the same shapes far apart, ±0.4 kJ/mol)

distance (Å): energy (kJ/mol)
- 2.43: -7
- 2.63: -14
- 2.83: -15
- 3.03: -14
- 3.23: -13
- 3.53: -10
- 3.83: -7
- 4.33: -5
- 4.83: -3
- 5.83: -1
- 6.83: -1
- 8.83: 0